**Computed reaction enthalpies from bond strengths (gas phase, 298.15 K, bond dissociation enthalpies in kcal/mol, machine-learned potential, ±0.4 kcal/mol)**

CSCCC(N)=O + N -> NCCC(N)=O + CS: ΔH 6.1 kcal/mol
  broken: C-S in CSCCC(N)=O 73.0, N-H in N 107.2
  formed: C-N in NCCC(N)=O 88.0, S-H in CS 86.1

CSCCCC#N + CCl -> CSC(C)CCC#N + Cl: ΔH -9.3 kcal/mol
  broken: C-H in CSCCCC#N 92.7, C-Cl in CCl 83.6
  formed: C-C in CSC(C)CCC#N 82.6, H-Cl in Cl 103.0

CSCCCCl + N -> NCCl + CCSC: ΔH 5.9 kcal/mol
  broken: C-C in CSCCCCl 88.1, N-H in N 107.2
  formed: C-N in NCCl 89.0, C-H in CCSC 100.4

CSCCCl + OO -> CSCC(O)Cl + O: ΔH -68.2 kcal/mol
  broken: C-H in CSCCCl 96.8, O-O in OO 50.1
  formed: C-O in CSCC(O)Cl 96.5, H-O in O 118.6

CSCCF + ClCl -> Cl + CSCC(F)Cl: ΔH -31.7 kcal/mol
  broken: H-C in CSCCF 98.1, Cl-Cl in ClCl 57.8
  formed: H-Cl in Cl 103.0, C-Cl in CSCC(F)Cl 84.6